Bonds broken and formed, computed (isolated molecules, 298.15 K, bond dissociation enthalpies in kcal/mol, machine-learned potential, ±0.5 kcal/mol)

COC1CCCC(O)C1 + chlorine (ClCl) -> COC1(Cl)CCCC(O)C1 + hydrogen chloride (Cl); broken C-H in COC1CCCC(O)C1 95.0, Cl-Cl in chlorine (ClCl) 57.8; formed C-Cl in COC1(Cl)CCCC(O)C1 85.5, H-Cl in hydrogen chloride (Cl) 103.0; ΔH 152.8 - 188.5 = -35.7 kcal/mol

C#Cc1ccccc1OC + ammonia (N) -> C#Cc1ccccc1N + methanol (CO); broken C-O in C#Cc1ccccc1OC 102.2, N-H in ammonia (N) 107.2; formed C-N in C#Cc1ccccc1N 107.5, O-H in methanol (CO) 104.7; ΔH 209.4 - 212.2 = -2.8 kcal/mol